**Computed reaction enthalpies from bond strengths (gas phase, 298.15 K, bond dissociation enthalpies in kJ/mol, from a machine-learned potential, ±2 kJ/mol)**

COC1CCOCC1O + ClCl -> Cl + COC1C(O)COCC1Cl; broken H-C in COC1CCOCC1O 422.5, Cl-Cl in ClCl 242.0; formed H-Cl in Cl 431.1, C-Cl in COC1C(O)COCC1Cl 355.2; ΔH 664.5 - 786.3 = -121.8 kJ/mol